# Calculated enthalpies of isomers (isolated molecules, 298.15 K)

## C7H13NO3 (±0.5 kcal/mol)

isomer: enthalpy above the lowest of these (kcal/mol)
- CO[C@@H]1C[C@@H](N(C)C)C(=O)O1: 19.1
- CN(C)[C@@H]1C[C@H](CO)OC1=O: 14.5
- CO[C@@H]1C[C@@H](N(C)C)OC1=O: 21.3
- O=C1C[C@@H](CO)CCN1CO: 0.0
- CN(C)[C@@H]1C[C@@H](CO)C(=O)O1: 7.8
- CO[C@@H]1CCN(CO)C(=O)C1: 8.2

## C7H11FO2 (±0.2 kcal/mol)

- CC(=O)O[C@@H]1CC[C@H]1CF: 0.0
- CC(=O)O[C@@H]1CC[C@@H]1CF: 1.3